## Heats of reaction, computed (gas phase, 298.15 K, from a machine-learned potential, ±0.7 kcal/mol)

reaction: type, reaction enthalpy (kcal/mol), Gibbs energy of reaction (kcal/mol), log10 K
- C#CCCc1cccc(C(F)(F)F)c1 + ClCl (chlorine) → C#CCCc1ccc(Cl)c(C(F)(F)F)c1 + Cl (hydrogen chloride): chlorination of the aromatic ring, -26.1, -25.4, 18.6
- C#CCCc1cccc(C(F)(F)F)c1 + [H][H] (hydrogen) → C=CCCc1cccc(C(F)(F)F)c1: hydrogenation of the C#C bond to C=C, -40.1, -31.3, 23.0
- Cc1cccc(OP(=O)(O)O)c1 + ClCl (chlorine) → O=P(O)(O)Oc1cccc(CCl)c1 + Cl (hydrogen chloride): chlorination of a saturated carbon, -26.8, -25.6, 18.8
- Cc1cccc(OP(=O)(O)O)c1 + ClCl (chlorine) → Cc1ccc(Cl)c(OP(=O)(O)O)c1 + Cl (hydrogen chloride): chlorination of the aromatic ring, -27.8, -26.8, 19.6
- CC(=O)ONC(=O)NC1CC1 + [H][H] (hydrogen) → CC(=O)ONC(=O)NC(C)C: opening of the three-membered ring with hydrogen, -40.2, -32.9, 24.1
- CC(=O)ONC(=O)NC1CC1 + ClCl (chlorine) → CC(=O)ONC(=O)NC1(Cl)CC1 + Cl (hydrogen chloride): chlorination of a saturated carbon, -29.3, -28.4, 20.8
- CC1CCCC1C + ClCl (chlorine) → CC1CCCC1CCl + Cl (hydrogen chloride): chlorination of a saturated carbon, -28.9, -28.7, 21.0
- CC1CCCC1C + ClCl (chlorine) → CC1CCCC1(C)Cl + Cl (hydrogen chloride): chlorination of a saturated carbon, -34.3, -33.4, 24.5
- CC(C)(C)c1nc(C2CC2)c[nH]1 + O[N+](=O)[O-] (nitric acid) → CC(C)(C)c1nc(C2CC2)c([N+](=O)[O-])[nH]1 + O (water): nitration of the aromatic ring with nitric acid, -32.2, -30.4, 22.3
- CC(C)(C)c1nc(C2CC2)c[nH]1 + ClCl (chlorine) → CC(C)(CCl)c1nc(C2CC2)c[nH]1 + Cl (hydrogen chloride): chlorination of a saturated carbon, -29.5, -28.6, 21.0
- O=C(NC1CCCCCC1)c1ccnnn1 + ClCl (chlorine) → O=C(NC1CCCCC(Cl)C1)c1ccnnn1 + Cl (hydrogen chloride): chlorination of a saturated carbon, -31.2, -30.1, 22.1
- O=C(NC1CCCCCC1)c1ccnnn1 + ClCl (chlorine) → O=C(NC1CCCCCC1)c1nnncc1Cl + Cl (hydrogen chloride): chlorination of the aromatic ring, -22.6, -22.1, 16.2
- CS(=O)(=O)c1cccnc1[N+](=O)[O-] + ClCl (chlorine) → CS(=O)(=O)c1ccc(Cl)nc1[N+](=O)[O-] + Cl (hydrogen chloride): chlorination of the aromatic ring, -28.7, -28.2, 20.6
- CS(=O)(=O)c1cccnc1[N+](=O)[O-] + ClCl (chlorine) → CS(=O)(=O)c1cc(Cl)cnc1[N+](=O)[O-] + Cl (hydrogen chloride): chlorination of the aromatic ring, -26.6, -26.2, 19.2
- CC(=O)CSCC#N + C (methane) → C#N (hydrogen cyanide) + CCSCC(C)=O: exchange of groups with methane, 6.5, 5.9, -4.3
- CC(=O)CSCC#N + [H][H] (hydrogen) → CC(O)CSCC#N: hydrogenation of the C=O bond, -15.1, -5.6, 4.1
- CC(=O)NCC(=O)OO + CSC (dimethyl sulfide) → CC(=O)NCC(=O)O + CS(C)=O (dimethyl sulfoxide): oxidation of dimethyl sulfide by the hydroperoxide, -49.6, -49.4, 36.2
- CC(=O)NCC(=O)OO + ClCl (chlorine) → O=C(CCl)NCC(=O)OO + Cl (hydrogen chloride): chlorination of a saturated carbon, -26.2, -25.1, 18.4
- OCC1OC1C(F)F → O=CC1OC1C(F)F + [H][H] (hydrogen): loss of hydrogen from the alcohol, 22.2, 13.1, -9.6
- OCC1OC1C(F)F → C=C1OC1C(F)F + O (water): loss of water, 16.4, 5.0, -3.6
- CC(=O)OC(O)CC=O + CO (methanol) → COC(O)CC(O)OC(C)=O: addition of methanol to the carbonyl group, -13.0, -0.1, 0.0
- CC(=O)OC(O)CC=O → CC(=O)OC=CC=O + O (water): loss of water, 15.0, 3.3, -2.4